Conformers (calculated, isolated molecules, atoms numbered as in the SMILES, hydrogens last, from a machine-learned potential, ±0.1 kcal/mol)

COOc1ncccc1C(N)=O

conformer: shape | energy above the lowest (kcal/mol)
1: C1-O2-O3-C4 100°; O2-O3-C4-N5 -24°; C8-C9-C10-N11 174°; C9-C10-N11-H19 -178° | 0.00
2: C1-O2-O3-C4 97°; O2-O3-C4-N5 -13°; C8-C9-C10-N11 49°; C9-C10-N11-H19 23° | 5.14

Cc1cc(NC(=O)[C@H]2CCCC[C@@H]3CCCC[C@@H]32)cc(F)c1Cl

1: C3-C4-N5-C6 -176°; C4-N5-C6-O7 1°; N5-C6-C8-C9 102°; C12 on C13 axial; C8 on C18 equatorial | 0.00
2: C3-C4-N5-C6 177°; C4-N5-C6-O7 1°; N5-C6-C8-C9 96°; C12 on C13 axial; C8 on C18 equatorial | 0.00
3: C3-C4-N5-C6 179°; C4-N5-C6-O7 3°; N5-C6-C8-C9 -51°; C12 on C13 axial; C8 on C18 equatorial | 0.95
4: C3-C4-N5-C6 -179°; C4-N5-C6-O7 2°; N5-C6-C8-C9 -46°; C12 on C13 axial; C8 on C18 equatorial | 0.97
5: C3-C4-N5-C6 -1°; C4-N5-C6-O7 0°; N5-C6-C8-C9 -63°; C12 on C13 equatorial; C8 on C18 axial | 2.46

CC(C)[C@H]1C(=O)OC[C@H]1C1CC1

1: C1-C2-C4-C5 -179°; C8-C9-C10-C11 -146° | 0.00
2: C1-C2-C4-C5 -59°; C8-C9-C10-C11 -147° | 0.80
3: C1-C2-C4-C5 -44°; C8-C9-C10-C11 -87° | 0.87
4: C1-C2-C4-C5 169°; C8-C9-C10-C11 -153° | 1.32
5: C1-C2-C4-C5 -41°; C8-C9-C10-C11 -47° | 1.76

NCc1cccc(/C=N\c2ccccc2)c1

1: H17-N1-C2-C3 -56°; N1-C2-C3-C4 106°; C6-C7-C8-N9 -151°; C8-N9-C10-C11 -117° | 0.00
2: H17-N1-C2-C3 -176°; N1-C2-C3-C4 -83°; C6-C7-C8-N9 150°; C8-N9-C10-C11 -64° | 0.70
3: H17-N1-C2-C3 -58°; N1-C2-C3-C4 -86°; C6-C7-C8-N9 -159°; C8-N9-C10-C11 -113° | 0.81
4: H17-N1-C2-C3 67°; N1-C2-C3-C4 -146°; C6-C7-C8-N9 24°; C8-N9-C10-C11 -115° | 0.90
5: H17-N1-C2-C3 -58°; N1-C2-C3-C4 91°; C6-C7-C8-N9 -28°; C8-N9-C10-C11 -66° | 1.18

O=C1OC[C@H](C(F)F)[C@H]1Oc1ccccc1

1: C4-C5-C6-F7 60°; C5-C9-O10-C11 -153°; C9-O10-C11-C12 -24° | 0.00
2: C4-C5-C6-F7 -176°; C5-C9-O10-C11 -163°; C9-O10-C11-C12 -15° | 1.01
3: C4-C5-C6-F7 -177°; C5-C9-O10-C11 -81°; C9-O10-C11-C12 -179° | 1.19
4: C4-C5-C6-F7 -61°; C5-C9-O10-C11 -148°; C9-O10-C11-C12 -32° | 1.74
5: C4-C5-C6-F7 54°; C5-C9-O10-C11 -72°; C9-O10-C11-C12 -45° | 1.78

O=C1OC[C@H](C(F)F)[C@@H]1Oc1ccccc1

1: C4-C5-C6-F7 178°; C5-C9-O10-C11 161°; C9-O10-C11-C12 -161° | 0.00
2: C4-C5-C6-F7 66°; C5-C9-O10-C11 153°; C9-O10-C11-C12 -157° | 1.02
3: C4-C5-C6-F7 67°; C5-C9-O10-C11 79°; C9-O10-C11-C12 -180° | 1.51
4: C4-C5-C6-F7 49°; C5-C9-O10-C11 149°; C9-O10-C11-C12 -150° | 2.29